Calculated bonds broken and formed (isolated molecules, 298.15 K, bond dissociation enthalpies in kJ/mol, ±1.9 kJ/mol):

C#CCOCC#C + Cl → C#CCCl + C#CCO
Broken: C-O in C#CCOCC#C 308, Cl-H in Cl 431
Formed: C-Cl in C#CCCl 291, O-H in C#CCO 445
ΔH = 739 - 736 = 3 kJ/mol